## Calculated geometry and vibrations (gas phase, Å, at the energy minimum)

### CN(C)[C@]1(N(CC=O)c2nccnn2)CCC[C@H](P(C)C)[C@H]1C=O, C16H26N5O2P

Frequencies (harmonic, cm-1): 25, 38, 42, 56, 59, 63, 79, 98, 101, 123, 138, 153, 171, 175, 194, 198, 209, 233, 239, 244, 251, 259, 271, 272, 299, 318, 323, 341, 357, 380, 387, 396, 405, 420, 453, 476, 513, 550, 569, 628, 637, 666, 689, 704, 707, 727, 782, 793, 817, 820, 825, 838, 863, 865, 875, 920, 928, 933, 944, 964, 985, 995, 1027, 1028, 1043, 1056, 1061, 1066, 1086, 1102, 1110, 1120, 1126, 1129, 1132, 1142, 1159, 1174, 1202, 1218, 1226, 1247, 1284, 1298, 1302, 1312, 1317, 1328, 1335, 1352, 1355, 1369, 1373, 1384, 1386, 1392, 1410, 1414, 1428, 1449, 1458, 1466, 1471, 1476, 1482, 1485, 1489, 1494, 1502, 1508, 1510, 1519, 1520, 1530, 1564, 1604, 1768, 1778, 2946, 2950, 2958, 3013, 3020, 3024, 3026, 3044, 3056, 3061, 3065, 3070, 3077, 3086, 3102, 3104, 3112, 3114, 3114, 3118, 3121, 3130, 3150, 3168, 3175, 3220
Zero-point energy: 1097 kJ/mol
Entropy at 298.15 K (vibrations below 60 cm^-1 counted as 60): 705.0 J/(mol K)
Rotational constants (GHz): 0.339, 0.178, 0.153

50
CN(C)[C@]1(N(CC=O)c2nccnn2)CCC[C@H](P(C)C)[C@H]1C=O
C 2.462 -0.374 -0.277
N 1.231 -0.934 -0.809
C 1.388 -2.323 -1.171
C -0.098 -0.554 -0.383
N -0.686 -1.531 0.625
C -1.934 -2.242 0.376
C -1.743 -3.563 -0.337
O -2.525 -3.992 -1.148
C -0.022 -1.844 1.772
N -0.419 -2.945 2.447
C 0.269 -3.204 3.542
C 1.332 -2.396 3.940
N 1.657 -1.312 3.247
N 0.965 -1.014 2.159
C -1.014 -0.538 -1.621
C -0.389 0.289 -2.744
C 0.351 1.527 -2.222
C -0.216 1.989 -0.881
P 0.705 3.480 -0.277
C 0.068 4.741 -1.452
C -0.319 3.934 1.182
C -0.152 0.890 0.200
C -1.371 0.944 1.109
O -2.479 1.260 0.745
H 3.221 -0.463 -1.057
H 2.358 0.683 -0.055
H 2.827 -0.879 0.621
H 0.541 -2.675 -1.757
H 2.283 -2.430 -1.785
H 1.502 -2.985 -0.300
H -2.398 -2.465 1.337
H -2.624 -1.625 -0.188
H -0.835 -4.125 -0.059
H -0.022 -4.075 4.114
H 1.921 -2.601 4.821
H -1.970 -0.098 -1.335
H -1.223 -1.544 -1.983
H -1.190 0.589 -3.421
H 0.301 -0.329 -3.318
H 1.413 1.308 -2.111
H 0.271 2.336 -2.950
H -1.268 2.258 -1.021
H -1.019 4.701 -1.538
H 0.358 5.730 -1.095
H 0.512 4.602 -2.435
H -1.384 3.965 0.948
H -0.001 4.916 1.530
H -0.152 3.232 1.999
H 0.707 1.021 0.855
H -1.189 0.663 2.159

### CN(C)[C@]1(N(CC=O)c2nccnn2)CCC[C@@H](P(C)C)[C@H]1C=O, C16H26N5O2P

Frequencies (harmonic, cm-1): 32, 45, 55, 63, 66, 72, 93, 96, 110, 116, 141, 145, 172, 175, 188, 199, 207, 216, 228, 232, 263, 272, 275, 283, 297, 316, 337, 344, 375, 394, 402, 416, 437, 449, 479, 497, 527, 542, 572, 635, 652, 673, 688, 714, 737, 746, 755, 800, 816, 829, 831, 841, 863, 876, 885, 899, 910, 924, 942, 954, 969, 973, 994, 1005, 1022, 1028, 1044, 1061, 1075, 1091, 1108, 1118, 1124, 1128, 1137, 1151, 1162, 1184, 1195, 1215, 1224, 1256, 1278, 1288, 1293, 1308, 1311, 1321, 1325, 1344, 1360, 1374, 1378, 1380, 1392, 1400, 1405, 1428, 1444, 1449, 1454, 1465, 1470, 1476, 1478, 1486, 1488, 1492, 1496, 1501, 1505, 1511, 1523, 1530, 1564, 1607, 1762, 1794, 2922, 2956, 2991, 2997, 3018, 3033, 3035, 3036, 3044, 3051, 3069, 3080, 3081, 3084, 3095, 3097, 3103, 3110, 3116, 3121, 3133, 3144, 3155, 3162, 3174, 3221
Zero-point energy: 1097 kJ/mol
Entropy at 298.15 K (vibrations below 60 cm^-1 counted as 60): 698.8 J/(mol K)
Rotational constants (GHz): 0.342, 0.177, 0.163

50
CN(C)[C@]1(N(CC=O)c2nccnn2)CCC[C@@H](P(C)C)[C@H]1C=O
C -1.526 -1.884 -0.946
N -0.094 -1.617 -0.961
C 0.474 -2.198 -2.164
C 0.318 -0.247 -0.694
N -0.060 0.704 -1.816
C 0.882 0.974 -2.884
C 1.650 2.267 -2.737
O 1.623 2.972 -1.761
C -1.246 1.380 -1.935
N -1.300 2.327 -2.899
C -2.441 2.982 -2.983
C -3.500 2.707 -2.124
N -3.399 1.744 -1.216
N -2.271 1.060 -1.123
C 1.854 -0.199 -0.515
C 2.338 -1.122 0.600
C 1.705 -0.778 1.943
C 0.189 -0.727 1.810
P -0.783 -0.435 3.378
C 0.429 0.263 4.567
C -0.766 -2.168 4.003
C -0.250 0.218 0.681
C 0.084 1.668 0.953
O 0.434 2.081 2.035
H -1.990 -1.513 -0.038
H -1.663 -2.964 -0.985
H -2.050 -1.440 -1.800
H 1.560 -2.149 -2.156
H 0.194 -3.249 -2.203
H 0.101 -1.722 -3.083
H 1.602 0.166 -2.975
H 0.360 1.026 -3.840
H 2.270 2.529 -3.614
H -2.516 3.745 -3.748
H -4.437 3.240 -2.162
H 2.126 0.835 -0.292
H 2.385 -0.468 -1.423
H 2.099 -2.153 0.336
H 3.425 -1.043 0.665
H 1.994 -1.521 2.688
H 2.075 0.188 2.289
H -0.148 -1.721 1.502
H -0.046 0.264 5.549
H 0.669 1.286 4.295
H 1.345 -0.325 4.629
H -1.394 -2.796 3.372
H 0.243 -2.587 4.029
H -1.176 -2.188 5.012
H -1.338 0.218 0.629
H -0.036 2.368 0.113

### C=CC[P@](CNS(=O)(=O)c1ccccc1)[C@H]1CCCSC1, C15H22NO2PS2

Frequencies (harmonic, cm-1): 13, 31, 41, 45, 50, 54, 62, 96, 131, 149, 162, 166, 186, 196, 205, 239, 253, 292, 314, 317, 330, 350, 366, 369, 406, 422, 426, 446, 472, 478, 513, 579, 592, 601, 622, 688, 704, 713, 725, 739, 763, 770, 788, 823, 836, 843, 853, 865, 879, 930, 937, 951, 955, 956, 974, 998, 1014, 1016, 1018, 1045, 1059, 1072, 1079, 1097, 1102, 1110, 1120, 1120, 1176, 1179, 1191, 1198, 1215, 1218, 1227, 1232, 1258, 1286, 1301, 1306, 1323, 1327, 1328, 1345, 1351, 1382, 1383, 1388, 1426, 1449, 1469, 1472, 1476, 1480, 1484, 1492, 1495, 1516, 1631, 1637, 1687, 3010, 3019, 3025, 3026, 3029, 3041, 3051, 3070, 3078, 3087, 3094, 3106, 3107, 3144, 3152, 3186, 3197, 3203, 3211, 3215, 3240, 3561
Zero-point energy: 925 kJ/mol
Entropy at 298.15 K (vibrations below 60 cm^-1 counted as 60): 649.8 J/(mol K)
Rotational constants (GHz): 0.304, 0.203, 0.148

43
C=CC[P@](CNS(=O)(=O)c1ccccc1)[C@H]1CCCSC1
C 4.312 -3.023 -1.580
C 3.051 -2.641 -1.381
C 2.448 -2.392 -0.036
P 2.307 -0.578 0.332
C 1.088 -0.730 1.719
N 0.868 0.582 2.322
S -0.414 0.775 3.326
O -0.743 -0.460 3.964
O -0.128 1.951 4.084
C -1.708 1.130 2.183
C -1.766 2.396 1.603
C -2.770 2.674 0.688
C -3.705 1.693 0.359
C -3.640 0.435 0.946
C -2.637 0.146 1.867
C 1.248 0.015 -1.080
C -0.050 -0.752 -1.330
C -0.758 -0.306 -2.609
C -1.162 1.159 -2.557
S 0.259 2.261 -2.389
C 0.983 1.511 -0.911
H 4.702 -3.172 -2.576
H 4.984 -3.198 -0.750
H 2.411 -2.474 -2.241
H 1.467 -2.867 0.041
H 3.084 -2.814 0.743
H 0.130 -1.108 1.362
H 1.473 -1.454 2.441
H 1.686 1.041 2.700
H -1.037 3.145 1.879
H -2.825 3.652 0.231
H -4.487 1.915 -0.353
H -4.372 -0.319 0.695
H -2.576 -0.817 2.352
H 1.899 -0.103 -1.953
H -0.734 -0.596 -0.489
H 0.146 -1.824 -1.388
H -0.105 -0.470 -3.470
H -1.653 -0.916 -2.754
H -1.847 1.333 -1.724
H -1.663 1.463 -3.476
H 0.321 1.685 -0.061
H 1.910 2.053 -0.728

### C=CC[P@](CNS(=O)(=O)c1ccccc1)[C@@H]1CCCSC1, C15H22NO2PS2

Frequencies (harmonic, cm-1): 12, 19, 34, 36, 47, 51, 63, 92, 112, 128, 151, 185, 194, 208, 226, 240, 246, 293, 312, 317, 329, 354, 368, 386, 408, 415, 432, 463, 473, 488, 565, 579, 600, 618, 622, 688, 703, 722, 732, 742, 768, 770, 781, 829, 842, 848, 854, 866, 873, 930, 932, 949, 951, 957, 974, 998, 1014, 1016, 1019, 1046, 1059, 1073, 1082, 1097, 1099, 1109, 1119, 1120, 1177, 1181, 1196, 1204, 1215, 1221, 1227, 1228, 1259, 1287, 1298, 1307, 1324, 1324, 1324, 1346, 1351, 1381, 1386, 1388, 1441, 1445, 1466, 1470, 1474, 1480, 1484, 1498, 1501, 1516, 1631, 1637, 1686, 3002, 3019, 3027, 3028, 3030, 3038, 3042, 3072, 3082, 3083, 3100, 3106, 3108, 3141, 3157, 3186, 3196, 3203, 3210, 3214, 3237, 3554
Zero-point energy: 926 kJ/mol
Entropy at 298.15 K (vibrations below 60 cm^-1 counted as 60): 650.6 J/(mol K)
Rotational constants (GHz): 0.354, 0.152, 0.123

43
C=CC[P@](CNS(=O)(=O)c1ccccc1)[C@@H]1CCCSC1
C 2.250 1.545 -3.062
C 0.936 1.468 -3.275
C 0.111 0.251 -3.005
P -1.069 0.548 -1.606
C 0.170 0.435 -0.233
N -0.526 0.513 1.049
S 0.251 0.012 2.398
O 0.719 -1.309 2.127
O -0.633 0.297 3.480
C 1.667 1.052 2.555
C 2.872 0.666 1.976
C 3.967 1.519 2.064
C 3.852 2.736 2.725
C 2.643 3.110 3.306
C 1.542 2.267 3.223
C -1.926 -1.100 -1.513
C -3.157 -0.998 -0.604
C -4.041 -2.241 -0.662
C -3.302 -3.502 -0.242
S -1.897 -3.863 -1.318
C -1.045 -2.279 -1.114
H 2.809 0.696 -2.691
H 2.798 2.454 -3.262
H 0.405 2.339 -3.643
H 0.754 -0.608 -2.804
H -0.508 0.013 -3.874
H 0.703 -0.515 -0.264
H 0.899 1.240 -0.363
H -1.036 1.372 1.212
H 2.946 -0.294 1.487
H 4.910 1.227 1.624
H 4.708 3.393 2.798
H 2.561 4.051 3.830
H 0.600 2.529 3.684
H -2.274 -1.266 -2.540
H -3.742 -0.121 -0.888
H -2.822 -0.837 0.425
H -4.422 -2.373 -1.677
H -4.901 -2.098 -0.004
H -2.943 -3.415 0.786
H -3.951 -4.375 -0.298
H -0.152 -2.351 -1.735
H -0.729 -2.189 -0.072

### OC[C@H](CC1CCCCC1)CC1CCC1, C14H26O

Frequencies (harmonic, cm-1): 33, 41, 65, 78, 99, 126, 149, 154, 190, 208, 236, 250, 268, 306, 327, 365, 381, 425, 441, 458, 496, 519, 586, 670, 765, 790, 799, 815, 836, 858, 868, 890, 896, 909, 928, 939, 941, 952, 963, 994, 1012, 1042, 1053, 1060, 1074, 1077, 1096, 1105, 1119, 1131, 1136, 1142, 1171, 1190, 1191, 1207, 1228, 1255, 1258, 1263, 1275, 1281, 1289, 1293, 1294, 1311, 1322, 1336, 1345, 1349, 1362, 1373, 1384, 1387, 1389, 1391, 1404, 1406, 1414, 1420, 1478, 1483, 1486, 1488, 1491, 1492, 1493, 1497, 1510, 1514, 1515, 2986, 2993, 2999, 3002, 3007, 3010, 3014, 3017, 3021, 3030, 3040, 3054, 3057, 3060, 3063, 3065, 3069, 3070, 3071, 3072, 3078, 3085, 3107, 3115, 3132, 3839
Zero-point energy: 1001 kJ/mol
Entropy at 298.15 K (vibrations below 60 cm^-1 counted as 60): 530.7 J/(mol K)
Rotational constants (GHz): 0.876, 0.281, 0.238

41
OC[C@H](CC1CCCCC1)CC1CCC1
O -1.154 2.236 2.635
C 0.068 1.599 2.282
C 0.007 0.910 0.924
C -1.124 -0.119 0.911
C -1.367 -0.844 -0.412
C -2.550 -1.802 -0.271
C -2.843 -2.550 -1.566
C -3.086 -1.578 -2.714
C -1.907 -0.625 -2.873
C -1.612 0.118 -1.574
C 1.348 0.283 0.536
C 2.535 1.238 0.530
C 3.807 0.615 -0.099
C 4.335 0.315 1.321
C 3.312 1.331 1.873
H -1.298 2.957 2.018
H 0.887 2.322 2.307
H 0.251 0.863 3.067
H -0.216 1.691 0.186
H -2.049 0.380 1.211
H -0.915 -0.866 1.686
H -0.486 -1.448 -0.659
H -2.356 -2.506 0.542
H -3.434 -1.223 0.019
H -1.991 -3.191 -1.813
H -3.705 -3.207 -1.434
H -3.262 -2.121 -3.644
H -3.991 -0.998 -2.508
H -1.021 -1.200 -3.162
H -2.097 0.087 -3.678
H -2.460 0.765 -1.321
H -0.748 0.771 -1.714
H 1.558 -0.566 1.198
H 1.246 -0.134 -0.469
H 2.229 2.194 0.099
H 3.652 -0.232 -0.767
H 4.415 1.361 -0.608
H 4.102 -0.702 1.631
H 5.387 0.507 1.516
H 2.776 1.056 2.780
H 3.757 2.316 2.012